Electron affinities of radicals, computed (isolated molecules, 298.15 K, from a machine-learned potential, ±2 kJ/mol)

radical	anion	electron affinity (kJ/mol)
[C]#Cc1ccc(S)cc1	[C-]#Cc1ccc(S)cc1	316
C#Cc1ccc([S])cc1	C#Cc1ccc([S-])cc1	252